Geometry (computed, isolated molecules, Å, at the energy minimum)

CC(=O)CS(=O)(=O)NCN(C)C, C6H14N2O3S:

Rotational constants (GHz): 1.472, 0.514, 0.436

26
CC(=O)CS(=O)(=O)NCN(C)C C6H14N2O3S
H -0.535 3.178 -1.267
H -2.325 -1.421 3.809
C 1.224 0.819 -2.855
O -0.941 0.319 2.577
H -1.171 0.396 -0.033
N 0.884 1.733 -1.776
C 0.788 1.072 -0.510
O 1.175 -1.884 -0.692
H -0.122 3.098 -2.981
C -0.307 2.502 -2.090
H 1.725 0.552 -0.321
H 2.125 0.266 -2.596
H -1.871 -2.617 2.560
C -1.500 -1.894 3.288
H 0.426 0.096 -3.059
H 0.621 1.814 0.270
C -0.685 -0.866 2.566
N -0.300 0.068 -0.427
H 0.794 -2.381 2.013
H -1.182 1.867 -2.281
H 1.413 1.396 -3.759
S 0.020 -1.450 0.022
O -1.211 -2.173 -0.022
H -0.868 -2.434 3.994
H 1.332 -0.686 1.825
C 0.490 -1.371 1.746

c1cc(C2CC2)cc(C2CC2)c1, C12H14:

Rotational constants (GHz): 1.338, 0.718, 0.504

26
c1cc(C2CC2)cc(C2CC2)c1 C12H14
H -3.121 1.445 2.233
H 3.271 -2.414 0.550
C 2.479 -1.690 0.665
H -1.358 0.988 2.198
H -3.308 0.933 -0.187
C -2.439 0.535 0.319
C 1.064 0.437 -2.137
H -0.190 1.274 -3.660
H -1.969 -1.324 1.428
H 2.133 0.212 1.754
H 3.243 -0.505 -1.029
C -1.271 0.949 -1.838
C 1.145 -0.025 -0.823
C -2.712 -0.545 1.336
H 1.945 0.415 -2.764
H 1.528 -2.097 0.976
C 2.438 -0.538 -0.308
H 0.049 -0.348 0.992
C -0.138 0.919 -2.640
C -0.003 0.010 -0.030
C -1.216 0.493 -0.520
C 2.840 -0.313 1.129
C -2.348 0.833 1.795
H 3.877 -0.098 1.332
H -2.206 1.326 -2.232
H -3.733 -0.870 1.460

CC(=O)C/C=C/CC1CC1, C9H14O:

Rotational constants (GHz): 3.073, 0.489, 0.459

24
CC(=O)C/C=C/CC1CC1 C9H14O
C -1.603 -0.269 0.277
H -0.922 1.546 -1.493
C 1.980 2.576 -1.642
H 1.376 0.456 -1.622
H 2.062 2.510 0.577
C -0.605 0.608 0.393
C -1.951 -1.299 1.313
H -2.206 -0.276 -0.625
H -0.000 0.602 1.296
C 2.323 1.955 -0.313
H -3.010 -1.252 1.563
H 2.661 2.418 -2.463
H 0.424 -2.383 0.451
H -0.305 2.618 -0.244
C -1.672 -2.688 0.761
H -0.123 -4.073 0.255
H 3.235 1.384 -0.241
C 1.192 1.405 -1.135
C -0.225 1.607 -0.655
C -0.243 -3.158 0.826
H 0.025 -3.340 1.868
H 1.494 3.541 -1.633
H -1.356 -1.130 2.212
O -2.554 -3.359 0.272

CC(=O)N/C=C\Cc1ccc([N+](=O)[O-])cc1, C11H12N2O3:

Rotational constants (GHz): 0.794, 0.304, 0.255

28
CC(=O)N/C=C\Cc1ccc([N+](=O)[O-])cc1 C11H12N2O3
C -2.405 1.092 -0.463
H 1.913 1.459 -2.385
H 3.007 -0.640 -2.256
H -0.209 -0.577 -2.395
C 2.381 -0.374 -1.417
N -3.834 1.109 -0.128
H -2.640 -0.509 -1.858
H 2.299 1.646 -0.695
H -0.073 -2.642 3.121
H 1.122 -1.461 3.647
C 2.242 -1.291 -0.454
H 0.940 -0.287 0.815
O -4.206 1.902 0.725
C 0.294 1.039 -1.076
O -4.563 0.328 -0.721
C 1.770 1.004 -1.404
C 0.482 -1.760 2.818
C -1.560 1.988 0.167
N 1.488 -1.122 0.701
H -0.207 -0.947 2.598
H -1.959 2.686 0.887
H 0.470 2.645 0.335
C 1.354 -2.118 1.643
C -0.592 0.150 -1.692
O 1.920 -3.186 1.542
C -0.207 1.953 -0.149
C -1.945 0.172 -1.395
H 2.717 -2.258 -0.509

CP(C)[C@H]1N[C@@H]1c1ccc(N)cc1, C10H15N2P:

Rotational constants (GHz): 1.869, 0.293, 0.278

28
CP(C)[C@H]1N[C@@H]1c1ccc(N)cc1 C10H15N2P
H -1.037 -2.360 -3.832
H 3.097 2.466 0.411
P -1.894 -2.016 -1.586
H -1.622 0.581 -2.490
H -1.845 -2.652 0.757
H -0.463 -3.360 -0.104
H -1.664 -3.859 -3.146
H 2.324 3.354 3.803
C -1.078 -2.967 -2.929
N 2.734 2.895 3.007
H -0.065 -3.266 -2.655
C -0.036 1.157 0.353
H 3.423 3.484 2.568
H -1.334 1.060 2.058
H -2.039 0.540 -0.243
H -2.085 -4.054 -0.288
C -1.526 -3.126 -0.171
N -0.737 0.547 -1.992
H 1.471 1.432 -1.137
C -1.001 0.483 -0.552
H 0.408 -1.081 -1.192
C 1.219 1.565 -0.094
C -0.362 1.363 1.691
C -0.622 -0.751 -1.300
C 0.541 1.953 2.567
C 1.798 2.356 2.117
C 2.126 2.155 0.775
H 0.271 2.101 3.604

CC(=O)c1cnc2ccccc2c1C, C12H11NO:

Rotational constants (GHz): 1.618, 0.480, 0.377

25
CC(=O)c1cnc2ccccc2c1C C12H11NO
C -0.513 -0.471 -0.398
C -0.849 0.868 -0.518
H 2.312 -3.419 1.764
C -1.995 1.351 -1.346
C 2.301 -0.047 2.039
H 3.497 -1.571 2.923
N 0.906 1.568 1.003
C -1.928 2.756 -1.899
H -1.872 -2.120 -0.505
H -0.942 2.987 -2.297
O -2.968 0.655 -1.558
C 1.235 0.254 1.160
C -0.087 1.833 0.195
H 0.471 -2.944 0.234
H -0.455 -2.272 -1.541
C 0.563 -0.794 0.482
H -0.336 2.882 0.088
H -2.144 3.474 -1.106
C 2.683 -1.346 2.249
C -1.193 -1.570 -1.159
H 2.791 0.781 2.531
H -1.782 -1.186 -1.982
C 0.980 -2.128 0.724
C 2.011 -2.396 1.587
H -2.685 2.857 -2.671